Conformers of C[C@]12CCC[C@]([C@H](O)n3ccnc3C=O)(S(N)(=O)=O)[C@@]1(S)CCS2, calculated (isolated molecules, atoms numbered as in the SMILES, hydrogens last, machine-learned potential, ±0.1 kcal/mol):

conformer: shape, ΔE (kcal/mol)
1: C5-C6-C7-O8 34°; C6-C7-O8-H35 -76°; C6-C7-N9-C10 -107°; N12-C13-C14-O15 -164°; C5-C6-S16-N17 168°; C1 on C2 axial; S24 on C2 equatorial; C7 on C6 equatorial; S16 on C6 axial; S21 on C20 equatorial; C22 on C20 axial; hydrogen bond O8-H···O15 1.78 Å, 0.00
2: C5-C6-C7-O8 160°; C6-C7-O8-H35 68°; C6-C7-N9-C10 92°; N12-C13-C14-O15 175°; C5-C6-S16-N17 29°; C1 on C2 axial; S24 on C2 equatorial; C7 on C6 equatorial; S16 on C6 axial; S21 on C20 equatorial; C22 on C20 axial; hydrogen bond O8-H···O18 2.03 Å; hydrogen bond N17-H···O15 2.12 Å, 1.97
3: C5-C6-C7-O8 44°; C6-C7-O8-H35 -76°; C6-C7-N9-C10 -109°; N12-C13-C14-O15 -160°; C5-C6-S16-N17 158°; C1 on C2 axial; S24 on C2 equatorial; C7 on C6 equatorial; S16 on C6 axial; S21 on C20 equatorial; C22 on C20 axial; hydrogen bond O8-H···O15 1.76 Å, 2.37
4: C5-C6-C7-O8 -67°; C6-C7-O8-H35 143°; C6-C7-N9-C10 36°; N12-C13-C14-O15 160°; C5-C6-S16-N17 138°; C1 on C2 axial; S24 on C2 equatorial; C7 on C6 equatorial; S16 on C6 axial; S21 on C20 equatorial; C22 on C20 axial; hydrogen bond O8-H···O15 2.06 Å, 5.95
5: C5-C6-C7-O8 -50°; C6-C7-O8-H35 -58°; C6-C7-N9-C10 60°; N12-C13-C14-O15 -179°; C5-C6-S16-N17 78°, 8.52